**Calculated heats of reaction (gas phase, 298.15 K, ±3 kJ/mol)**

reaction	type	heat of reaction (kJ/mol)
CON1CCOC(NC(C)=O)C1 + chlorine, ClCl -> CON1CCOC(NC(=O)CCl)C1 + hydrogen chloride, Cl	chlorination of a saturated carbon	-111.9
NCOC(=O)C(N)Cl + water, O -> NC(Cl)C(=O)O + NCO	hydrolysis of the C(=O)-O bond	20.8
NC(=O)c1cncc(O)c1 + chlorine, ClCl -> NC(=O)c1cncc(O)c1Cl + hydrogen chloride, Cl	chlorination of the aromatic ring	-111.2
ON=Cc1c[nH]cn1 + nitric acid, O[N+](=O)[O-] -> O=[N+]([O-])c1nc(C=NO)c[nH]1 + water, O	nitration of the aromatic ring with nitric acid	-107.5
CC(=O)CC(O)C(=O)CCO + hydrogen cyanide, C#N -> CC(O)(C#N)CC(O)C(=O)CCO	addition of hydrogen cyanide to the carbonyl group	-37.2
CC(=O)CC=NCOC(C)=O + methane, C -> acetaldehyde, CC=O + CCC=NCOC(C)=O	exchange of groups with methane	36.1
CN(C)C1CC(S)OC1=O + chlorine, ClCl -> CN(CCl)C1CC(S)OC1=O + hydrogen chloride, Cl	chlorination of a saturated carbon	-140.3
CC(=O)C1CC(C(C)(C)C)CCC1=O + methanol, CO -> COC(C)(O)C1CC(C(C)(C)C)CCC1=O	addition of methanol to the carbonyl group	-41.9
COc1cccc2nncc(Cl)c12 + chlorine, ClCl -> COc1c(Cl)ccc2nncc(Cl)c12 + hydrogen chloride, Cl	chlorination of the aromatic ring	-106.6
CC(C)CCC(F)(F)F + methane, C -> CCCC(C)C + fluoroform, FC(F)F	exchange of groups with methane	44.7
O=NOc1ccc(S)o1 + water, O -> Oc1ccc(S)o1 + O=NO	hydrolysis of the nitrite	8.5
CN(C)CNS(=O)(=O)c1cccc(CN)c1 + chlorine, ClCl -> CN(CCl)CNS(=O)(=O)c1cccc(CN)c1 + hydrogen chloride, Cl	chlorination of a saturated carbon	-141.1